Distorted molecules: computed positions (Å) and forces (eV/Å, ±0.009); atoms in the order of the SMILES, hydrogens last

N#Cc1ccc(CC(=O)NCC(N)=O)cc1

Energy above the relaxed shape: 0.181 eV

atom,x (Å),y (Å),z (Å),Fx (eV/Å),Fy (eV/Å),Fz (eV/Å)
N1,2.610,-5.168,0.197,0.005,-0.002,-0.001
C2,1.894,-4.283,-0.018,-0.008,-0.001,0.001
C3,1.007,-3.189,-0.284,-0.016,0.018,-0.002
C4,1.125,-2.469,-1.471,0.001,-0.002,-0.004
C5,0.261,-1.410,-1.720,0.005,0.010,0.013
C6,-0.720,-1.058,-0.796,0.005,-0.024,0.008
C7,-1.635,0.113,-1.055,-0.005,-0.008,0.003
C8,-1.370,1.213,-0.046,-0.013,-0.012,0.047
O9,-1.737,1.117,1.118,0.009,0.002,-0.037
N10,-0.680,2.281,-0.501,0.005,0.016,0.012
C11,-0.299,3.374,0.375,0.011,0.028,-0.029
C12,0.979,3.079,1.157,-0.059,0.044,-0.051
N13,0.855,2.090,2.069,-3.897,1.337,-2.412
O14,2.007,3.697,0.953,-0.022,-0.031,0.015
C15,-0.833,-1.788,0.389,0.004,0.008,0.004
C16,0.023,-2.846,0.648,0.017,-0.017,-0.007
H17,1.886,-2.738,-2.189,-0.001,-0.002,0.002
H18,0.355,-0.854,-2.643,0.001,-0.001,-0.001
H19,-1.503,0.472,-2.075,-0.001,0.006,-0.014
H20,-2.674,-0.185,-0.928,0.001,0.002,-0.001
H21,-0.316,2.264,-1.436,-0.002,-0.004,-0.005
H22,-0.118,4.260,-0.224,-0.005,-0.004,-0.001
H23,-1.123,3.555,1.063,-0.002,-0.004,0.003
H24,1.606,1.828,2.535,3.971,-1.410,2.497
H25,-0.016,1.592,2.162,0.004,0.046,-0.032
H26,-1.586,-1.511,1.113,-0.004,0.002,-0.003
H27,-0.062,-3.411,1.565,-0.002,0.005,-0.006

Bond to hydrogen, length, relaxed length, force on H away from its neighbour:
C4–H17 1.080 1.080 -0.002
C5–H18 1.082 1.082 0.000
C7–H19 1.089 1.089 0.015
C7–H20 1.088 1.088 -0.002
N10–H21 1.003 1.003 0.004
C11–H22 1.085 1.085 -0.004
C11–H23 1.089 1.089 0.003
N13–H24 0.922 1.003 4.898
N13–H25 1.008 1.008 -0.029
C15–H26 1.081 1.081 0.001
C16–H27 1.080 1.080 -0.008

NCc1cccc(/C=C/c2ccc(N)cc2)c1

Energy above the relaxed shape: 0.704 eV

atom,x (Å),y (Å),z (Å),Fx (eV/Å),Fy (eV/Å),Fz (eV/Å)
N1,-2.847,-4.556,0.932,0.960,0.521,1.368
C2,-1.393,-4.402,0.625,-1.700,-1.419,-0.695
C3,-1.143,-3.403,-0.442,-0.603,-2.786,-2.504
C4,-1.357,-3.815,-1.805,1.037,4.326,0.311
C5,-1.182,-2.836,-2.817,0.060,-0.438,0.455
C6,-0.777,-1.523,-2.496,0.372,-0.264,0.600
C7,-0.508,-1.159,-1.158,-0.491,-0.407,-1.189
C8,-0.032,0.211,-0.864,-1.292,-2.740,-1.386
C9,0.448,0.583,0.279,1.232,2.408,1.846
C10,0.923,1.962,0.562,-0.321,-0.944,0.117
C11,1.506,2.233,1.784,0.949,0.119,1.810
C12,1.996,3.500,2.143,-0.229,-1.040,-0.364
C13,1.899,4.539,1.212,0.008,-0.234,1.316
N14,2.310,5.791,1.565,0.441,1.709,-0.457
C15,1.257,4.328,0.036,-0.939,-1.946,-2.233
C16,0.800,3.018,-0.300,-0.081,1.997,-0.941
C17,-0.745,-2.156,-0.200,1.061,2.967,2.332
H18,-3.226,-3.672,1.252,0.006,-0.095,-0.127
H19,-3.383,-4.852,0.153,-0.247,-0.178,-0.882
H20,-1.101,-5.421,0.288,0.232,0.743,0.257
H21,-0.885,-4.161,1.529,0.383,0.143,0.687
H22,-1.647,-4.748,-2.099,-0.676,-2.440,-0.327
H23,-1.316,-3.109,-3.875,0.000,0.132,0.609
H24,-0.563,-0.795,-3.271,-0.204,-0.118,-0.087
H25,-0.125,0.851,-1.694,0.081,0.932,-0.782
H26,0.541,-0.065,1.122,-0.010,-0.598,0.284
H27,1.619,1.410,2.510,-0.097,0.488,-0.373
H28,2.464,3.675,3.114,-0.179,-0.121,-0.313
H29,3.040,5.817,2.238,0.392,0.008,0.478
H30,2.530,6.419,0.792,-0.222,-0.384,0.360
H31,1.158,5.104,-0.724,0.003,-0.060,0.372
H32,0.322,2.892,-1.275,0.172,0.031,0.331
H33,-0.592,-1.866,0.869,-0.096,-0.313,-0.870

Bond to hydrogen, length, relaxed length, force on H away from its neighbour:
N1–H18 1.014 1.012 -0.125
N1–H19 0.991 1.013 0.880
C2–H20 1.112 1.091 -0.698
C2–H21 1.065 1.090 0.798
C4–H22 1.020 1.084 2.518
C5–H23 1.101 1.080 -0.618
C6–H24 1.085 1.082 -0.057
C8–H25 1.052 1.084 1.177
C9–H26 1.067 1.086 0.586
C11–H27 1.103 1.083 -0.619
C12–H28 1.092 1.082 -0.374
N14–H29 0.993 1.006 0.612
N14–H30 1.020 1.006 -0.557
C15–H31 1.091 1.082 -0.302
C16–H32 1.093 1.081 -0.374
C17–H33 1.118 1.084 -0.926

C#CC/C=C/N(C)CBr

Energy above the relaxed shape: 0.172 eV

atom,x (Å),y (Å),z (Å),Fx (eV/Å),Fy (eV/Å),Fz (eV/Å)
C1,0.312,3.484,-1.125,-2.863,-2.633,0.859
C2,-0.582,2.679,-0.853,2.278,2.090,-0.644
C3,-1.626,1.746,-0.505,-0.856,-0.375,0.037
C4,-1.155,0.417,0.021,0.169,0.021,-0.212
C5,0.141,0.125,0.147,-0.570,-0.501,0.333
N6,0.660,-1.049,0.683,-0.378,-0.675,0.187
C7,-0.252,-2.129,0.965,-1.955,0.313,0.495
C8,1.911,-1.453,0.264,0.491,1.509,-0.736
Br9,1.951,-2.251,-1.621,-0.003,0.050,0.110
H10,1.060,4.134,-1.409,0.965,0.880,-0.324
H11,-2.274,1.588,-1.382,0.212,0.014,0.198
H12,-2.277,2.194,0.251,0.032,0.122,-0.048
H13,-1.928,-0.295,0.275,0.035,0.029,0.002
H14,0.880,0.835,-0.124,0.565,0.534,-0.255
H15,-1.058,-1.790,1.680,0.852,-0.184,-0.772
H16,-0.758,-2.530,0.068,0.228,0.342,0.109
H17,0.225,-2.963,1.439,0.637,-0.221,0.222
H18,2.301,-2.240,0.853,0.383,-0.603,0.474
H19,2.580,-0.576,0.186,-0.222,-0.714,-0.034

Bond to hydrogen, length, relaxed length, force on H away from its neighbour:
C1–H10 1.031 1.062 1.344
C3–H11 1.102 1.093 -0.284
C3–H12 1.094 1.093 -0.002
C4–H13 1.081 1.080 -0.044
C5–H14 1.060 1.083 0.817
C7–H15 1.130 1.088 -1.152
C7–H16 1.105 1.095 -0.317
C7–H17 1.071 1.087 0.554
C8–H18 1.058 1.083 0.854
C8–H19 1.106 1.082 -0.698

O/C(=C\S)Cc1ccc(F)cc1

Energy above the relaxed shape: 0.337 eV

atom,x (Å),y (Å),z (Å),Fx (eV/Å),Fy (eV/Å),Fz (eV/Å)
O1,0.198,-1.084,-3.162,-0.601,-1.224,-0.645
C2,-0.064,-0.859,-1.871,0.776,1.413,-0.111
C3,-0.798,-1.627,-1.070,-0.396,-1.138,-0.945
S4,-1.633,-3.046,-1.791,0.447,0.211,0.425
C5,0.603,0.438,-1.471,0.537,-1.560,2.638
C6,0.368,0.728,0.039,1.218,-0.035,-1.659
C7,-0.678,1.513,0.450,-0.924,0.343,-1.764
C8,-0.859,1.819,1.753,-0.801,0.216,2.490
C9,0.005,1.280,2.712,-0.032,0.647,-1.048
F10,-0.195,1.605,3.989,0.033,-0.143,0.368
C11,1.110,0.531,2.331,-1.107,0.702,1.031
C12,1.268,0.285,0.995,1.829,-1.862,-1.149
H13,-0.267,-1.927,-3.383,0.369,0.570,-0.027
H14,-0.937,-1.375,-0.056,-0.244,0.102,0.795
H15,-0.783,-4.022,-1.391,-0.187,0.297,-0.080
H16,1.688,0.335,-1.657,-0.483,0.036,0.039
H17,0.246,1.224,-2.067,-0.591,1.060,-0.844
H18,-1.391,1.896,-0.288,0.314,-0.125,0.237
H19,-1.719,2.414,2.095,0.545,-0.246,-0.195
H20,1.762,0.201,3.106,0.515,-0.334,0.156
H21,2.142,-0.378,0.686,-1.215,1.071,0.286

Bond to hydrogen, length, relaxed length, force on H away from its neighbour:
O1–H13 0.988 0.969 -0.654
C3–H14 1.054 1.077 0.821
S4–H15 1.355 1.340 -0.355
C5–H16 1.106 1.092 -0.484
C5–H17 1.049 1.092 1.475
C7–H18 1.095 1.081 -0.408
C8–H19 1.100 1.080 -0.620
C11–H20 1.065 1.079 0.532
C12–H21 1.140 1.082 -1.632